## Enthalpies of isomers, calculated (isolated molecules, 298.15 K)

### C6H10O2 (±0.18 kcal/mol)

isomer: relative enthalpy (kcal/mol)
CO/C=C\C=C/CO: 2.3
CO/C=C/C=C\CO: 0.7
CO/C=C/C=C/CO: 0.0
CO/C=C\C=C\CO: 0.7

### C11H11NO (±0.2 kcal/mol)

N#Cc1cccc(/C=C/CCO)c1: 0.0
N#Cc1cccc(/C=C\CCO)c1: 1.5

### C15H24N4O4S (±0.3 kcal/mol)

COC(=O)[C@@H](C)O[C@@]1(Oc2cc[nH]c2)CNC[C@@H]2NCN[C@@H]2SC1: 2.8
COC(=O)[C@@H](C)O[C@@]1(Oc2cc[nH]c2)CNC[C@H]2NCN[C@@H]2SC1: 0.7
COC(=O)[C@@H](C)O[C@@]1(Oc2cc[nH]c2)CNC[C@@H]2NCN[C@H]2SC1: 1.1
COC(=O)[C@@H](C)O[C@@]1(Oc2cc[nH]c2)CNC[C@H]2NCN[C@H]2SC1: 0.0

### C13H24NO2PSSi (±0.3 kcal/mol)

CP(C)C[Si](C)(C)[C@@H]1CC[C@H]1S(=O)(=O)c1ccc[nH]1: 0.0
CP(C)C[Si](C)(C)[C@@H]1CC[C@@H]1S(=O)(=O)c1ccc[nH]1: 1.3

### C16H29ClN2O2S (±0.3 kcal/mol)

O=C(N[C@@H]1CCCCCC[C@@H]1[C@H](O)Cl)[C@@H]1CCCNCSC1: 2.5
O=C(N[C@@H]1CCCCCC[C@H]1[C@@H](O)Cl)[C@@H]1CCCNCSC1: 0.7
O=C(N[C@@H]1CCCCCC[C@@H]1[C@@H](O)Cl)[C@H]1CCCNCSC1: 2.5
O=C(N[C@@H]1CCCCCC[C@@H]1[C@H](O)Cl)[C@H]1CCCNCSC1: 0.0

### C10H15NO2 (±0.2 kcal/mol)

COCCN(C)/C=C/c1ccco1: 0.0
COCCN(C)/C=C\c1ccco1: 5.5

### C4H5F3N2O4 (±0.6 kcal/mol)

N[C@@H](C(=O)OCC(F)(F)F)[N+](=O)[O-]: 0.0
N[C@@H](C(=O)OC[N+](=O)[O-])C(F)(F)F: 1.6

### C10H23NOSSi (±0.6 kcal/mol)

CCN(C)[C@@]1([Si](C)(C)C)OCCCS1: 6.4
CC[C@@]1(N(O)[Si](C)(C)C)CC[C@@H](C)S1: 0.0